**Enthalpies of isomers, computed (gas phase, 298.15 K)**

C10H15NO (±0.2 kcal/mol):

isomer: enthalpy above the lowest of these (kcal/mol)
- C=CO[C@H](C#CC)/C=C/N(C)C: 0.0
- C=CO[C@H](C#CC)/C=C\N(C)C: 4.2

C5H5FO (±0.17 kcal/mol):

- O=C=C/C=C/CF: 0.0
- O=C=C/C=C\CF: 1.3

C5H9NO (±0.3 kcal/mol):

- CC[C@H](O)CC#N: 0.0
- CC[C@H]1CNC1=O: 1.9
- C/N=C/CC(C)=O: 10.6
- O=C[C@H]1CCNC1: 10.8

C6H8N2O5 (±0.2 kcal/mol):

- CC(=O)N[C@H]1C[C@H]([N+](=O)[O-])OC1=O: 0.0
- CC(=O)N[C@H]1C[C@@H]([N+](=O)[O-])OC1=O: 1.1

C8H11FO (±0.5 kcal/mol):

- C=C[C@H]1CC[C@H](CF)C1=O: 0.0
- CC#CC[C@H](F)CC(C)=O: 19.3
- CC#C[C@H](F)CCC(C)=O: 21.8
- C#CC[C@H](F)CCC(C)=O: 22.4
- O=C(/C=C/CC1CC1)CF: 23.8
- C#CC[C@H](CCF)C(C)=O: 26.3
- CC#CC[C@H](CF)CC=O: 28.1
- C#CC[C@H](CC=O)CCF: 32.7

C5H3F3N2 (±0.5 kcal/mol):

- FC(F)(F)c1ccncn1: 0.0
- FC(F)(F)c1cncnc1: 0.4
- FC(F)(F)c1ncccn1: 1.1
- FC(F)(F)c1cnccn1: 4.4

C13H11ClO2 (±0.3 kcal/mol):

- CC#C/C(O)=C/C(=O)Cc1ccc(Cl)cc1: 0.0
- CC#C/C(O)=C\C(=O)Cc1ccc(Cl)cc1: 9.3

C14H18O (±0.2 kcal/mol):

- CC(C)[C@H]1C[C@@H]1/C=C\Oc1ccccc1: 0.0
- CC(C)[C@H]1C[C@H]1/C=C\Oc1ccccc1: 0.9
- CC(C)[C@H]1C[C@@H]1/C=C/Oc1ccccc1: 1.5
- CC(C)[C@H]1C[C@H]1/C=C/Oc1ccccc1: 1.6